Calculated bonds broken and formed (isolated molecules, 298.15 K, bond dissociation enthalpies in kcal/mol, from a machine-learned potential, ±0.5 kcal/mol)

O=[N+]([O-])c1ccc(Br)s1 + ClCl (chlorine) → Cl (hydrogen chloride) + O=[N+]([O-])c1sc(Br)cc1Cl: ΔH -23.2 kcal/mol
  broken: H-C in O=[N+]([O-])c1ccc(Br)s1 118.3, Cl-Cl in ClCl (chlorine) 57.8
  formed: H-Cl in Cl (hydrogen chloride) 103.0, C-Cl in O=[N+]([O-])c1sc(Br)cc1Cl 96.3

CC(=O)Nc1cc(Cl)ccn1 + O (water) → CO (methanol) + O=CNc1cc(Cl)ccn1: ΔH 21.1 kcal/mol
  broken: C-C in CC(=O)Nc1cc(Cl)ccn1 89.0, O-H in O (water) 118.6
  formed: C-O in CO (methanol) 91.8, C-H in O=CNc1cc(Cl)ccn1 94.7